Calculated positions (Å), a molecule relaxed and distorted. Atoms in the order of the SMILES, hydrogens last

# COC[C@@H]1C=CCC[C@H]1C=O

Relaxed:
atom x y z
C1 -1.130 1.928 2.574
O2 -0.478 1.115 1.627
C3 -1.404 0.333 0.900
C4 -0.652 -0.540 -0.093
C5 0.183 -1.566 0.624
C6 1.426 -1.900 0.277
C7 2.136 -1.309 -0.906
C8 1.161 -0.608 -1.841
C9 0.206 0.288 -1.042
C10 -0.600 1.108 -2.011
O11 -1.795 1.024 -2.175
H12 -0.371 2.530 3.066
H13 -1.859 2.588 2.093
H14 -1.650 1.322 3.322
H15 -2.113 0.979 0.376
H16 -1.973 -0.306 1.589
H17 -1.422 -1.049 -0.683
H18 -0.273 -2.039 1.486
H19 1.964 -2.631 0.870
H20 2.897 -0.603 -0.560
H21 2.671 -2.094 -1.444
H22 1.701 -0.020 -2.586
H23 0.569 -1.353 -2.379
H24 0.812 0.990 -0.460
H25 -0.006 1.813 -2.624

2.970 eV higher:
atom x y z
C1 -1.110 1.867 2.539
O2 -0.375 1.134 1.611
C3 -1.271 0.367 0.949
C4 -0.661 -0.513 -0.113
C5 0.220 -1.553 0.515
C6 1.393 -1.906 0.284
C7 2.158 -1.274 -0.789
C8 1.122 -0.481 -1.830
C9 0.222 0.220 -1.028
C10 -0.625 1.159 -2.001
O11 -1.822 1.122 -2.045
H12 -0.341 2.521 3.088
H13 -1.864 2.664 1.990
H14 -1.653 1.266 3.384
H15 -2.037 0.898 0.373
H16 -1.860 -0.448 1.589
H17 -1.389 -1.128 -0.804
H18 -0.262 -2.041 1.562
H19 1.944 -2.681 0.909
H20 3.031 -0.696 -0.483
H21 2.592 -2.081 -1.479
H22 1.720 -0.082 -2.577
H23 0.488 -1.275 -2.382
H24 0.799 1.005 -0.500
H25 -0.058 1.921 -2.654